## Bond lengths and angles of C#CC/C(=C/[N+](=O)[O-])C1CC1, calculated (isolated molecules, atoms numbered as in the SMILES, hydrogens last)

bond,length (Å)
C1#C2,1.205
C2-C3,1.464
C3-C4,1.516
C4=C5,1.340
C5-N6,1.448
N6=O7,1.227
N6-O8,1.224
C4-C9,1.477
C9-C10,1.508
C10-C11,1.495
C11-C9,1.516
C1-H12,1.062
C3-H13,1.091
C3-H14,1.089
C5-H15,1.077
C9-H16,1.076
C10-H17,1.079
C10-H18,1.079
C11-H19,1.078
C11-H20,1.078

angle,value (degrees)
C1-C2-C3,179.2
C2-C3-C4,113.2
C3-C4-C5,115.1
C3-C4-C9,119.1
C5-C4-C9,125.7
C4-C5-N6,125.9
C5-N6-O7,115.3
C5-N6-O8,120.2
O7-N6-O8,124.5
C4-C9-C10,122.0
C4-C9-C11,120.6
C10-C9-C11,59.3
C9-C10-C11,60.7
C10-C11-C9,60.1